Isomers, computed (gas phase, 298.15 K, from a machine-learned potential, ±0.3 kcal/mol)

**C12H15NO2**

| isomer | ΔH relative to the lowest isomer listed (kcal/mol) |
| --- | --- |
| CC(C)(C)/C=C\c1cccc([N+](=O)[O-])c1 | 5.9 |
| CC(C)(C)/C=C/c1cccc([N+](=O)[O-])c1 | 0.0 |

**C15H22N4OS**

| isomer | ΔH relative to the lowest isomer listed (kcal/mol) |
| --- | --- |
| C#CC[C@@](CS)(NN)c1cncc([C@@H](C)[C@H]2CCCO2)n1 | 2.4 |
| C#CC[C@@](CS)(NN)c1cncc([C@H](C)[C@@H]2CCCO2)n1 | 1.6 |
| C#CC[C@@](CS)(NN)c1cncc([C@H](C)[C@H]2CCCO2)n1 | 0.5 |
| C#CC[C@@](CS)(NN)c1cncc([C@@H](C)[C@@H]2CCCO2)n1 | 0.0 |

**C16H27NO3**

| isomer | ΔH relative to the lowest isomer listed (kcal/mol) |
| --- | --- |
| CCO[C@@H]1[C@H](C(C)(C)CC#N)[C@@H]2COCCC[C@@]12OC | 11.9 |
| CCO[C@@H]1[C@@H](C(C)(C)CC#N)[C@H]2COCCC[C@@]21OC | 9.1 |
| CCO[C@@H]1[C@@H](C(C)(C)CC#N)[C@@H]2COCCC[C@@]12OC | 5.3 |
| CCO[C@@H]1[C@@H](C(C)(C)CC#N)[C@@H]2COCCC[C@]12OC | 0.0 |

**C16H23NO2S**

| isomer | ΔH relative to the lowest isomer listed (kcal/mol) |
| --- | --- |
| CSc1ccc(N(CCCO)[C@@H]2C[C@H]3CCO[C@@H]32)cc1 | 27.9 |
| CSc1ccc(N(CCCO)[C@@H]2C[C@@H]3CCO[C@H]32)cc1 | 24.6 |
| CSc1ccc(N(CCCO)[C@@H]2C[C@@H]3CCO[C@@H]32)cc1 | 0.4 |
| CSc1ccc(N(CCCO)[C@@H]2C[C@H]3CCO[C@H]32)cc1 | 0.0 |

**C13H19NO2S2**

| isomer | ΔH relative to the lowest isomer listed (kcal/mol) |
| --- | --- |
| CS(=O)(=O)[C@@]12CC[C@@H](C#N)C[C@]13CC[C@H]3CSC2 | 32.6 |
| CS(=O)(=O)[C@@]12CC[C@@H](C#N)C[C@@]13CC[C@@H]3CSC2 | 3.8 |
| CS(=O)(=O)[C@@]12CC[C@H](C#N)C[C@@]13CC[C@@H]3CSC2 | 3.0 |
| CS(=O)(=O)[C@@]12CC[C@@H](C#N)C[C@]13CC[C@@H]3CSC2 | 0.0 |

**C17H22O**

| isomer | ΔH relative to the lowest isomer listed (kcal/mol) |
| --- | --- |
| C=C[C@@H](OC/C=C\c1ccc(C)cc1)C1CCC1 | 1.3 |
| C=C[C@@H](OC/C=C/c1ccc(C)cc1)C1CCC1 | 0.0 |